# Conformers (computed, isolated molecules, atoms numbered as in the SMILES, hydrogens last, machine-learned potential, ±0.4 kJ/mol)

## C#CN(C(=O)c1cncc(O)c1C#N)c1nnc([C@@H](N)CN)o1

conformer,shape,ΔE (kJ/mol)
1,C2-N3-C4-O5 -8°; N3-C4-C6-C7 139°; C9-C10-O11-H27 -178°; C2-N3-C15-N16 143°; N17-C18-C19-N20 -120°,0.0
2,C2-N3-C4-O5 -8°; N3-C4-C6-C7 141°; C9-C10-O11-H27 -179°; C2-N3-C15-N16 146°; N17-C18-C19-N20 -1°,3.4
3,C2-N3-C4-O5 -7°; N3-C4-C6-C7 129°; C9-C10-O11-H27 -134°; C2-N3-C15-N16 -22°; N17-C18-C19-N20 -91°; hydrogen bond O11-H···N20 1.82 Å,3.7
4,C2-N3-C4-O5 155°; N3-C4-C6-C7 -41°; C9-C10-O11-H27 180°; C2-N3-C15-N16 -35°; N17-C18-C19-N20 -8°,11.1
5,C2-N3-C4-O5 8°; N3-C4-C6-C7 45°; C9-C10-O11-H27 -179°; C2-N3-C15-N16 -120°; N17-C18-C19-N20 -48°,13.3

## Cc1c[nH]c(C=O)n1

conformer,shape,ΔE (kJ/mol)
1,N4-C5-C6-O7 0°,0.0
2,N4-C5-C6-O7 -180°,26.9

## C[S@@](=O)CC(=O)C(=O)CC#N

conformer,shape,ΔE (kJ/mol)
1,C1-S2-C4-C5 -78°; S2-C4-C5-O6 95°; C4-C5-C7-O8 -37°; C5-C7-C9-C10 172°,0.0
2,C1-S2-C4-C5 -70°; S2-C4-C5-O6 110°; C4-C5-C7-O8 -51°; C5-C7-C9-C10 -25°,1.6
3,C1-S2-C4-C5 -112°; S2-C4-C5-O6 -114°; C4-C5-C7-O8 32°; C5-C7-C9-C10 -174°,2.9
4,C1-S2-C4-C5 -78°; S2-C4-C5-O6 94°; C4-C5-C7-O8 -31°; C5-C7-C9-C10 79°,5.3